Acidities (calculated, isolated molecules, 298.15 K, machine-learned potential, ±0.03 eV)

**CC(C)(c1ccoc1C(F)F)C(C=O)(CC(N)=O)OC(F)(F)F**

ion formed,atom,deprotonation enthalpy (eV)
CC(C)(c1ccoc1C(F)F)C(C=O)(CC([NH-])=O)OC(F)(F)F,N,14.716

**CC(C)(c1cncc(NN)c1C(=O)c1ccccc1)C(F)(F)C=O**

ion formed,atom,deprotonation enthalpy (eV)
CC(C)(c1cncc([N-]N)c1C(=O)c1ccccc1)C(F)(F)C=O,N,14.807
CC(C)(c1cncc(N[NH-])c1C(=O)c1ccccc1)C(F)(F)C=O,N,15.332

**CC(C)(c1nc(C=O)cc(Cl)c1Cl)C(C(=O)CCl)S(C)(=O)=O**

ion formed,atom,deprotonation enthalpy (eV)
CC(C)(c1nc(C=O)cc(Cl)c1Cl)[C-](C(=O)CCl)S(C)(=O)=O,C,14.162
CC(C)(c1nc(C=O)cc(Cl)c1Cl)C(C(=O)[CH-]Cl)S(C)(=O)=O,C,14.515
[CH2-]S(=O)(=O)C(C(=O)CCl)C(C)(C)c1nc(C=O)cc(Cl)c1Cl,C,15.117

**CC(C)C#Cc1nc(C(=O)c2cccnc2)[nH]c1Cl**

ion formed,atom,deprotonation enthalpy (eV)
CC(C)C#Cc1nc(C(=O)c2cccnc2)[n-]c1Cl,N,14.043